Conformers of C=CCc1cc(CF)on1 (calculated, isolated molecules, atoms numbered as in the SMILES, hydrogens last, from a machine-learned potential, ±0.004 eV)

conformer,shape,ΔE (eV)
1,C1-C2-C3-C4 -117°; C2-C3-C4-C5 57°; C5-C6-C7-F8 98°,0.000
2,C1-C2-C3-C4 -118°; C2-C3-C4-C5 56°; C5-C6-C7-F8 2°,0.001
3,C1-C2-C3-C4 -8°; C2-C3-C4-C5 -68°; C5-C6-C7-F8 -3°,0.018
4,C1-C2-C3-C4 -119°; C2-C3-C4-C5 -59°; C5-C6-C7-F8 2°,0.033